# Calculated molecules in contact (gas phase, best geometry found, against the relaxed molecules far apart, from a machine-learned potential, ±0.1 kcal/mol)

pair,energy gained on contact (kcal/mol)
CC(=O)OC=S with CNC,5.6